# Computed bond lengths and angles (gas phase, atoms numbered as in the SMILES, hydrogens last)

## CC(=O)O/C(C)=C/N

{"bond": "C1-C2", "length_angstrom": 1.499}
{"bond": "C2=O3", "length_angstrom": 1.201}
{"bond": "C2-O4", "length_angstrom": 1.355}
{"bond": "O4-C5", "length_angstrom": 1.408}
{"bond": "C5-C6", "length_angstrom": 1.487}
{"bond": "C5=C7", "length_angstrom": 1.332}
{"bond": "C7-N8", "length_angstrom": 1.400}

{"angle": "C1-C2-O3", "value_degrees": 125.8}
{"angle": "C1-C2-O4", "value_degrees": 110.4}
{"angle": "O3-C2-O4", "value_degrees": 123.9}
{"angle": "C2-O4-C5", "value_degrees": 116.1}
{"angle": "O4-C5-C6", "value_degrees": 115.2}
{"angle": "O4-C5-C7", "value_degrees": 116.4}
{"angle": "C6-C5-C7", "value_degrees": 128.2}
{"angle": "C5-C7-N8", "value_degrees": 125.9}

## CC(=O)O/C(C)=C/c1ccc(Cl)cc1

{"bond": "C1-C2", "length_angstrom": 1.498}
{"bond": "C2=O3", "length_angstrom": 1.201}
{"bond": "C2-O4", "length_angstrom": 1.358}
{"bond": "O4-C5", "length_angstrom": 1.404}
{"bond": "C5-C6", "length_angstrom": 1.490}
{"bond": "C5=C7", "length_angstrom": 1.334}
{"bond": "C7-C8", "length_angstrom": 1.469}
{"bond": "C8:C9", "length_angstrom": 1.398}
{"bond": "C9:C10", "length_angstrom": 1.389}
{"bond": "C10:C11", "length_angstrom": 1.388}
{"bond": "C11-Cl12", "length_angstrom": 1.731}
{"bond": "C11:C13", "length_angstrom": 1.389}
{"bond": "C13:C14", "length_angstrom": 1.388}
{"bond": "C14:C8", "length_angstrom": 1.398}

{"angle": "C1-C2-O3", "value_degrees": 126.0}
{"angle": "C1-C2-O4", "value_degrees": 110.5}
{"angle": "O3-C2-O4", "value_degrees": 123.5}
{"angle": "C2-O4-C5", "value_degrees": 116.1}
{"angle": "O4-C5-C6", "value_degrees": 114.5}
{"angle": "O4-C5-C7", "value_degrees": 116.2}
{"angle": "C6-C5-C7", "value_degrees": 129.1}
{"angle": "C5-C7-C8", "value_degrees": 126.0}
{"angle": "C7-C8-C9", "value_degrees": 122.3}
{"angle": "C7-C8-C14", "value_degrees": 119.4}
{"angle": "C9-C8-C14", "value_degrees": 118.3}
{"angle": "C8-C9-C10", "value_degrees": 121.1}
{"angle": "C9-C10-C11", "value_degrees": 119.3}
{"angle": "C10-C11-Cl12", "value_degrees": 119.5}

## CC(=O)O/C(C)=C\c1cccs1

{"bond": "C1-C2", "length_angstrom": 1.496}
{"bond": "C2=O3", "length_angstrom": 1.199}
{"bond": "C2-O4", "length_angstrom": 1.364}
{"bond": "O4-C5", "length_angstrom": 1.397}
{"bond": "C5-C6", "length_angstrom": 1.487}
{"bond": "C5=C7", "length_angstrom": 1.336}
{"bond": "C7-C8", "length_angstrom": 1.449}
{"bond": "C8:C9", "length_angstrom": 1.375}
{"bond": "C9:C10", "length_angstrom": 1.418}
{"bond": "C10:C11", "length_angstrom": 1.365}
{"bond": "C11:S12", "length_angstrom": 1.712}
{"bond": "S12:C8", "length_angstrom": 1.728}

{"angle": "C1-C2-O3", "value_degrees": 126.5}
{"angle": "C1-C2-O4", "value_degrees": 110.2}
{"angle": "O3-C2-O4", "value_degrees": 123.3}
{"angle": "C2-O4-C5", "value_degrees": 116.7}
{"angle": "O4-C5-C6", "value_degrees": 115.3}
{"angle": "O4-C5-C7", "value_degrees": 118.5}
{"angle": "C6-C5-C7", "value_degrees": 126.1}
{"angle": "C5-C7-C8", "value_degrees": 128.2}
{"angle": "C7-C8-C9", "value_degrees": 124.6}
{"angle": "C7-C8-S12", "value_degrees": 125.1}
{"angle": "C9-C8-S12", "value_degrees": 110.2}
{"angle": "C8-C9-C10", "value_degrees": 113.5}
{"angle": "C9-C10-C11", "value_degrees": 112.1}
{"angle": "C10-C11-S12", "value_degrees": 111.9}